## Computed enthalpies of isomers (gas phase, 298.15 K)

### C6H5N7OS (±3 kJ/mol)

isomer	relative enthalpy (kJ/mol)
NC(=O)/C(=N/c1nnsn1)c1cn[nH]c1	0
C[C@H](Nc1nnns1)c1nc(C#N)no1	171

### C8H6FN3O (±2 kJ/mol)

isomer	relative enthalpy (kJ/mol)
C#Cc1cc(NC(C)=O)nc(F)n1	0
CC(=O)NC#Cc1ncncc1F	85
C#Cc1c(C)nnc(C(N)=O)c1F	124

### C6H8O2S (±0.8 kJ/mol)

isomer	relative enthalpy (kJ/mol)
C[S@](=O)C=C=C[C@@H]1CO1	0
C[S@](=O)C=C=C[C@H]1CO1	1

### C8H12O (±0.8 kJ/mol)

isomer	relative enthalpy (kJ/mol)
C=C(C)[C@H]1O[C@@H]1C1CC1	0
C=C(C)[C@H]1O[C@H]1C1CC1	3

### C4H10N2 (±0.7 kJ/mol)

isomer	relative enthalpy (kJ/mol)
CC/C=N/CN	0
CC/C=N\CN	14

### C13H21N3O (±1.1 kJ/mol)

isomer	relative enthalpy (kJ/mol)
CCc1oncc1N(C)[C@H]1NCC[C@@H]2CC[C@@H]21	0
CCc1oncc1N(C)[C@H]1NCC[C@H]2CC[C@H]21	3
CCc1oncc1N(C)[C@H]1NCC[C@H]2CC[C@@H]21	28
CCc1oncc1N(C)[C@H]1NCC[C@@H]2CC[C@H]21	33

### C8H18N2O2 (±0.9 kJ/mol)

isomer	relative enthalpy (kJ/mol)
CC(C)[C@H]1NC[C@H](C)[C@@H](NO)O1	0
CC(C)[C@H]1NC[C@@H](C)[C@@H](NO)O1	5
CC(C)[C@H]1NC[C@@H](C)[C@H](NO)O1	10
CC(C)[C@H]1NC[C@H](C)[C@H](NO)O1	11

### C11H21ClN2 (±3 kJ/mol)

isomer	relative enthalpy (kJ/mol)
CC(C)(C)[C@H]1NC[C@@]2(Cl)CCCN[C@H]12	0
C[C@]12CCCC[C@@]1(Cl)[C@H](CN)[C@@H]2CN	53
NN[C@]12CCCCC[C@@H]1C[C@@H](Cl)CC2	68